# Computed length of the C=O bond by substituent (isolated molecules)

| substituent | molecule | length of the C=O bond (Å) |
| --- | --- | --- |
| ethynyl | C#CCC(=O)CS | 1.207 |
| formyl | O=CCC(=O)CS | 1.208 |
| bromo | O=C(CS)CBr | 1.209 |
| acetyl | CC(=O)CC(=O)CS | 1.210 |
| mercapto | O=C(CS)CS | 1.211 |
| ethyl | CCCC(=O)CS | 1.211 |
| isopropyl | CC(C)CC(=O)CS | 1.211 |
| tert-butyl | CC(C)(C)CC(=O)CS | 1.211 |

| substituent | molecule | length of the C=O bond (Å) |
| --- | --- | --- |
| cyano | N#CCC(=O)Nc1ccccc1 | 1.213 |
| trifluoromethyl | O=C(CC(F)(F)F)Nc1ccccc1 | 1.214 |
| vinyl | C=CCC(=O)Nc1ccccc1 | 1.215 |
| methoxycarbonyl | COC(=O)CC(=O)Nc1ccccc1 | 1.216 |
| ethyl | CCCC(=O)Nc1ccccc1 | 1.216 |
| cyclopropyl | O=C(CC1CC1)Nc1ccccc1 | 1.216 |
| isopropyl | CC(C)CC(=O)Nc1ccccc1 | 1.217 |
| acetamido | CC(=O)NCC(=O)Nc1ccccc1 | 1.218 |

| substituent | molecule | length of the C=O bond (Å) |
| --- | --- | --- |
| acetoxy | CC(=O)OCC(=O)OCBr | 1.194 |
| cyano | N#CCC(=O)OCBr | 1.196 |
| carboxy | O=C(O)CC(=O)OCBr | 1.196 |
| mercapto | O=C(CS)OCBr | 1.197 |
| ethynyl | C#CCC(=O)OCBr | 1.197 |
| methoxymethyl | COCCC(=O)OCBr | 1.198 |
| phenyl | O=C(Cc1ccccc1)OCBr | 1.199 |
| tert-butyl | CC(C)(C)CC(=O)OCBr | 1.200 |